Calculated positions (Å) and forces (kJ/mol/Å, ±0.9), distorted molecules. Atoms in the order of the SMILES, hydrogens last

OCC[C@@H]1CCC=C[C@@H]1F

Energy above the relaxed shape: 130.7 kJ/mol

atom x y z Fx Fy Fz
O1 -1.582 1.123 -2.252 -7.9 73.3 -167.4
C2 -0.517 1.895 -1.754 337.9 -37.6 -241.6
C3 -0.305 1.716 -0.323 -423.0 -240.7 124.2
C4 -0.306 0.182 0.061 203.7 160.1 212.3
C5 -0.101 0.026 1.638 67.6 25.3 -171.4
C6 -0.168 -1.438 2.036 -371.6 64.7 -21.9
C7 0.630 -2.260 1.183 195.8 -295.6 -332.1
C8 1.113 -1.899 -0.067 -99.8 -57.4 191.2
C9 0.794 -0.542 -0.650 -40.0 -187.0 -15.8
F10 1.947 0.148 -0.545 176.2 154.0 -13.6
H11 -1.582 1.318 -3.229 -27.5 -50.7 156.5
H12 0.515 1.546 -2.255 -189.6 46.9 62.8
H13 -0.527 2.955 -2.021 -63.4 4.0 -0.4
H14 -1.258 2.089 0.185 140.2 5.6 -21.0
H15 0.559 2.209 -0.042 150.7 87.3 90.5
H16 -1.185 -0.315 -0.180 -184.0 -45.8 -62.2
H17 -0.833 0.600 2.157 -64.0 42.2 30.7
H18 0.874 0.500 1.845 -17.9 -46.0 16.3
H19 -1.366 -1.782 1.977 281.5 67.3 18.9
H20 0.138 -1.617 3.032 6.9 4.6 120.9
H21 0.810 -3.358 1.489 -9.0 184.4 -27.4
H22 1.801 -2.554 -0.628 -56.5 31.5 31.9
H23 0.573 -0.653 -1.721 -6.5 9.5 18.6

Bond to hydrogen, length, relaxed length, force on H away from its neighbour:
O1–H11 0.996 0.958 -163.4
C2–H12 1.199 1.093 -203.1
C2–H13 1.093 1.093 4.6
C3–H14 1.143 1.092 -124.5
C3–H15 1.034 1.091 192.2
C4–H16 1.038 1.095 192.2
C5–H17 1.065 1.091 81.7
C5–H18 1.104 1.093 -32.5
C6–H19 1.248 1.096 -289.7
C6–H20 1.057 1.091 115.1
C7–H21 1.154 1.083 -184.1
C8–H22 1.103 1.082 -70.2
C9–H23 1.099 1.091 -17.8

NC(=S)CCCO

Energy above the relaxed shape: 14.8 kJ/mol

atom x y z Fx Fy Fz
N1 -1.584 0.676 1.035 135.6 34.5 60.9
C2 -0.262 0.893 1.299 -105.4 -18.1 83.2
S3 0.366 0.965 2.833 -25.3 -5.4 -46.1
C4 0.574 1.041 0.083 -10.9 125.8 -64.0
C5 1.143 -0.246 -0.401 107.8 -159.0 -144.6
C6 0.100 -1.341 -0.674 -26.6 49.7 83.9
O7 -0.965 -0.846 -1.482 -56.5 -25.9 94.4
H8 -2.191 0.464 1.801 -14.7 -5.8 14.3
H9 -1.841 0.446 0.102 -29.9 -17.3 -55.3
H10 1.406 1.698 0.310 -1.8 17.9 8.0
H11 -0.032 1.529 -0.706 28.2 -26.6 27.4
H12 1.862 -0.644 0.329 -17.0 12.5 -11.2
H13 1.743 -0.093 -1.368 -78.1 1.8 121.9
H14 -0.386 -1.655 0.283 42.6 17.0 -76.6
H15 0.561 -2.206 -1.137 9.7 -19.0 -1.5
H16 -0.644 -0.663 -2.345 42.4 18.0 -94.7

Bond to hydrogen, length, relaxed length, force on H away from its neighbour:
N1–H8 1.000 1.004 21.1
N1–H9 0.995 1.009 63.6
C4–H10 1.084 1.086 11.1
C4–H11 1.108 1.090 -46.6
C5–H12 1.099 1.092 -23.1
C5–H13 1.148 1.092 -143.2
C6–H14 1.118 1.088 -88.8
C6–H15 1.084 1.091 19.9
O7–H16 0.939 0.959 105.1

C=CC/C=C\C=O

Energy above the relaxed shape: 42.4 kJ/mol

atom x y z Fx Fy Fz
C1 2.520 -0.873 0.791 -0.4 1.3 1.6
C2 1.449 -0.099 0.632 0.5 0.8 2.9
C3 0.529 -0.162 -0.555 -4.9 0.0 1.9
C4 -0.836 -0.628 -0.134 22.4 -3.4 -3.5
C5 -1.975 0.079 -0.108 -54.3 56.6 -5.7
C6 -2.108 1.479 -0.522 -447.9 238.1 25.4
O7 -3.266 2.141 -0.470 524.4 -302.7 -22.6
H8 3.144 -0.794 1.669 -0.3 0.2 -0.6
H9 2.802 -1.602 0.044 0.3 -1.5 -1.9
H10 1.186 0.620 1.400 0.2 -0.5 -0.4
H11 0.482 0.811 -1.039 0.1 1.1 -0.9
H12 0.934 -0.869 -1.281 -0.1 -1.2 -1.4
H13 -0.871 -1.653 0.220 -2.3 2.1 -0.2
H14 -2.891 -0.379 0.242 3.5 0.3 -1.2
H15 -1.201 1.988 -0.885 -41.1 8.9 6.6

Bond to hydrogen, length, relaxed length, force on H away from its neighbour:
C1–H8 1.080 1.080 -0.6
C1–H9 1.081 1.081 2.4
C2–H10 1.084 1.084 -0.7
C3–H11 1.088 1.088 1.4
C3–H12 1.091 1.091 1.7
C4–H13 1.085 1.085 -2.0
C5–H14 1.082 1.082 -3.5
C6–H15 1.102 1.102 -31.9